# Calculated bonds broken and formed (gas phase, 298.15 K, bond dissociation enthalpies in kJ/mol, ±3 kJ/mol)

CC1(F)C(S(N)(=O)=O)C1(NC(=O)c1cnns1)C(F)(F)F + Br (hydrogen bromide) -> Brc1cnns1 + CC1(F)C(S(N)(=O)=O)C1(NC=O)C(F)(F)F; broken C-C in CC1(F)C(S(N)(=O)=O)C1(NC(=O)c1cnns1)C(F)(F)F 446, Br-H in Br (hydrogen bromide) 365; formed C-Br in Brc1cnns1 346, C-H in CC1(F)C(S(N)(=O)=O)C1(NC=O)C(F)(F)F 402; ΔH 811 - 748 = 63 kJ/mol